Distorted molecules, computed positions (Å) and forces (meV/Å, ±9). Atoms in the order of the SMILES, hydrogens last

CC/C=C/OCCC(=O)O

Energy above the relaxed shape: 10286 meV

C1: at (-0.982, -3.242, 1.802); force (8766, -7062, 5268)
C2: at (-1.385, -2.007, 1.753); force (-9175, 10663, 368)
C3: at (-0.936, -0.805, 0.879); force (-2530, -10636, -1787)
C4: at (-0.357, 0.188, 1.278); force (-3950, -361, 12719)
O5: at (0.005, 1.195, 0.866); force (7207, 12517, -9901)
C6: at (0.325, 1.160, -0.808); force (-5154, -13778, 5140)
C7: at (1.090, 2.103, -1.150); force (1193, 12784, -8389)
C8: at (1.406, 2.121, -2.803); force (857, -413, 4590)
O9: at (1.098, 1.113, -3.325); force (-278, -728, -2740)
O10: at (2.123, 3.189, -3.242); force (-1227, -678, 1796)
H11: at (-1.240, -4.014, 2.663); force (-153, 1750, -2353)
H12: at (-0.503, -3.579, 0.949); force (95, -1588, -1796)
H13: at (0.310, -2.889, 2.396); force (-2300, -1440, -1150)
H14: at (-2.556, -2.168, 1.387); force (1758, 905, 645)
H15: at (-1.551, -1.487, 2.766); force (200, -1020, -1148)
H16: at (-0.699, -1.042, -0.099); force (-40, -797, -2232)
H17: at (-0.737, 0.750, 2.372); force (838, -2883, -863)
H18: at (0.928, 0.136, -0.978); force (-1225, 1579, 888)
H19: at (-0.672, 0.826, -1.136); force (368, 1378, -483)
H20: at (1.941, 2.353, -0.686); force (2888, 640, 2020)
H21: at (0.391, 3.044, -1.283); force (1549, -604, 1093)
H22: at (2.274, 3.061, -4.157); force (311, -225, -1684)

CP(C)C/C([SiH3])=N/O

Energy above the relaxed shape: 848 meV

C1: at (-2.303, 1.738, 0.221); force (68, 476, -519)
P2: at (-1.360, 0.251, -0.299); force (-422, 857, -356)
C3: at (-1.753, -0.634, 1.186); force (4189, -4799, -969)
C4: at (0.345, 0.867, 0.091); force (0, -117, 125)
C5: at (1.359, -0.193, -0.212); force (6, -22, -17)
Si6: at (1.774, -0.701, -1.985); force (21, -8, 1)
N7: at (1.892, -0.769, 0.801); force (20, -8, 17)
O8: at (2.783, -1.776, 0.376); force (-22, 15, -30)
H9: at (-2.149, 2.541, -0.498); force (-87, 149, 32)
H10: at (-2.002, 2.082, 1.211); force (30, -42, -10)
H11: at (-3.367, 1.501, 0.238); force (23, -33, -13)
H12: at (-0.952, -1.666, 1.129); force (-1971, 2632, 56)
H13: at (-1.427, -0.264, 2.103); force (-11, 1159, 1554)
H14: at (-2.645, -1.171, 1.181); force (-1791, -278, 106)
H15: at (0.413, 1.167, 1.139); force (4, 19, 5)
H16: at (0.520, 1.740, -0.541); force (-48, -1, -10)
H17: at (3.221, -0.557, -2.220); force (-9, 4, 0)
H18: at (1.040, 0.222, -2.871); force (0, 2, 2)
H19: at (1.348, -2.085, -2.243); force (-5, -2, -1)
H20: at (3.129, -2.120, 1.202); force (4, -3, 26)